**Calculated enthalpies of isomers (isolated molecules, 298.15 K, ±0.2 kcal/mol)**

**C7H13BO3**

{"isomer": "CC(=O)[C@@H]1CC[C@@H](B(O)O)C1", "delta_h_relative_to_the_lowest_isomer_listed_kcal_per_mol": 3.9}
{"isomer": "CC(=O)[C@@H]1CC[C@H](B(O)O)C1", "delta_h_relative_to_the_lowest_isomer_listed_kcal_per_mol": 0.0}

**C9H9FOS**

{"isomer": "CS[C@@H]1O[C@@H]1c1ccc(F)cc1", "delta_h_relative_to_the_lowest_isomer_listed_kcal_per_mol": 0.9}
{"isomer": "CS[C@@H]1O[C@H]1c1ccc(F)cc1", "delta_h_relative_to_the_lowest_isomer_listed_kcal_per_mol": 0.0}